Deprotonation enthalpy by substituent, calculated (gas phase, 298.15 K, from a machine-learned potential, ±0.6 kcal/mol):

{"substituent": "cyano", "molecule": "N#Cc1nc2ccc(Cc3ccccc3)cc2[nH]1", "product": "N#Cc1nc2ccc(Cc3ccccc3)cc2[n-]1", "deprotonation_enthalpy_kcal_per_mol": 323.7}
{"substituent": "hydroxymethyl", "molecule": "OCc1nc2ccc(Cc3ccccc3)cc2[nH]1", "product": "OCc1nc2ccc(Cc3ccccc3)cc2[n-]1", "deprotonation_enthalpy_kcal_per_mol": 332.7}
{"substituent": "formyl", "molecule": "O=Cc1nc2ccc(Cc3ccccc3)cc2[nH]1", "product": "O=Cc1nc2ccc(Cc3ccccc3)cc2[n-]1", "deprotonation_enthalpy_kcal_per_mol": 333.4}
{"substituent": "methoxy", "molecule": "COc1nc2ccc(Cc3ccccc3)cc2[nH]1", "product": "COc1nc2ccc(Cc3ccccc3)cc2[n-]1", "deprotonation_enthalpy_kcal_per_mol": 338.7}
{"substituent": "methyl", "molecule": "Cc1nc2ccc(Cc3ccccc3)cc2[nH]1", "product": "Cc1nc2ccc(Cc3ccccc3)cc2[n-]1", "deprotonation_enthalpy_kcal_per_mol": 340.1}